Computed conformers of CC(C)[C@@]1(S(C)(=O)=O)CS[C@H](S(N)(=O)=O)C[C@@H]1B(O)OC(N)=O (gas phase, atoms numbered as in the SMILES, hydrogens last, ±0.4 kJ/mol):

conformer  shape                                                                                                                                                                                                                                                       energy above the lowest (kJ/mol)
1          C1-C2-C4-S5 -63°; C2-C4-S5-C6 93°; S10-C11-S12-N13 -66°; C11-S12-N13-H37 -69°; C16-C17-B18-O19 97°; C2 on C4 equatorial; S5 on C4 axial; S12 on C11 equatorial; B18 on C17 equatorial; hydrogen bond O19-H···O23 1.90 Å; hydrogen bond N22-H···O7 2.29 Å    0.0
2          C1-C2-C4-S5 -172°; C2-C4-S5-C6 44°; S10-C11-S12-N13 180°; C11-S12-N13-H37 108°; C16-C17-B18-O19 -14°; hydrogen bond O19-H···O23 1.84 Å                                                                                                                      9.0
3          C1-C2-C4-S5 -49°; C2-C4-S5-C6 77°; S10-C11-S12-N13 59°; C11-S12-N13-H37 129°; C16-C17-B18-O19 152°; hydrogen bond N22-H···O7 2.07 Å                                                                                                                         19.4
4          C1-C2-C4-S5 -55°; C2-C4-S5-C6 94°; S10-C11-S12-N13 -67°; C11-S12-N13-H37 -117°; C16-C17-B18-O19 -71°; C2 on C4 equatorial; S5 on C4 axial; S12 on C11 equatorial; B18 on C17 equatorial; hydrogen bond O19-H···O7 1.84 Å; hydrogen bond N22-H···O19 1.93 Å  29.1
5          C1-C2-C4-S5 43°; C2-C4-S5-C6 55°; S10-C11-S12-N13 60°; C11-S12-N13-H37 -65°; C16-C17-B18-O19 138°; C2 on C4 equatorial; S5 on C4 axial; S12 on C11 equatorial; B18 on C17 equatorial; hydrogen bond O19-H···O23 1.82 Å                                      35.2